Enthalpies of isomers, computed (gas phase, 298.15 K):

C6H9BFN3O4 (±0.2 kcal/mol)

| isomer | enthalpy above the lowest of these (kcal/mol) |
| --- | --- |
| OB(O)Nc1nc(OCC/C=C\F)no1 | 0.0 |
| OB(O)Nc1nc(OCC/C=C/F)no1 | 0.7 |

C10H14O2 (±0.2 kcal/mol)

| isomer | enthalpy above the lowest of these (kcal/mol) |
| --- | --- |
| C=C(C)[C@H]1C(=O)OC[C@@H]1C(=C)C | 0.0 |
| C=C(C)[C@H]1C(=O)OC[C@H]1C(=C)C | 1.3 |

C7H8N2 (±0.4 kcal/mol)

| isomer | enthalpy above the lowest of these (kcal/mol) |
| --- | --- |
| N/N=C/c1ccccc1 | 0.0 |
| C#CC/C=C/CC=[N+]=[N-] | 71.7 |

C6H9NO4 (±0.2 kcal/mol)

| isomer | enthalpy above the lowest of these (kcal/mol) |
| --- | --- |
| CC[C@H]1COC(=O)[C@@H]1[N+](=O)[O-] | 0.0 |
| CC[C@H]1COC(=O)[C@H]1[N+](=O)[O-] | 0.0 |

C12H12BNO3 (±0.3 kcal/mol)

| isomer | enthalpy above the lowest of these (kcal/mol) |
| --- | --- |
| C=C[C@H](O/C=C\c1ccc(C#N)cc1)B(O)O | 0.0 |
| C=C[C@H](O/C=C/c1ccc(C#N)cc1)B(O)O | 0.4 |

C12H14ClF3O2 (±0.8 kcal/mol)

| isomer | enthalpy above the lowest of these (kcal/mol) |
| --- | --- |
| COC(CCCl)(OC)c1ccc(C(F)(F)F)cc1 | 0.0 |
| COC(CCl)(Cc1ccc(C(F)(F)F)cc1)OC | 1.0 |

C14H13NO2S (±0.3 kcal/mol)

| isomer | enthalpy above the lowest of these (kcal/mol) |
| --- | --- |
| C=C[C@H](S/C=C\C#CC)c1ccc([N+](=O)[O-])cc1 | 0.0 |
| C=C[C@H](S/C=C/C#CC)c1ccc([N+](=O)[O-])cc1 | 0.9 |

C12H16ClF3N2O2 (±0.3 kcal/mol)

| isomer | enthalpy above the lowest of these (kcal/mol) |
| --- | --- |
| C#C[C@H]1C[C@H](Cl)C[C@](N)(NC(C)=O)C[C@@H]1OC(F)(F)F | 0.0 |
| C#C[C@H]1C[C@H](Cl)C[C@](N)(NC(C)=O)C[C@H]1OC(F)(F)F | 0.9 |
| C#C[C@H]1C[C@H](Cl)C[C@@](N)(NC(C)=O)C[C@@H]1OC(F)(F)F | 3.1 |
| C#C[C@H]1C[C@@H](Cl)C[C@](N)(NC(C)=O)C[C@H]1OC(F)(F)F | 3.4 |